Calculated bond dissociation enthalpies (gas phase, 298.15 K, from a machine-learned potential, ±2 kJ/mol)

O=C(O)c1nccnn1:

| bond | radicals formed | bond dissociation enthalpy (kJ/mol) |
| --- | --- | --- |
| C-C | O=[C]O + [c]1nccnn1 | 414.1 |
| C-H | O=C(O)c1n[c]cnn1 + [H] | 445.6 |
| C-O | O=[C]c1nccnn1 + [OH] | 461.3 |
| C-H | O=C(O)c1nc[c]nn1 + [H] | 461.8 |
| O-H | [O]C(=O)c1nccnn1 + [H] | 465.8 |

C=C=CCOc1ccccc1:

| bond | radicals formed | bond dissociation enthalpy (kJ/mol) |
| --- | --- | --- |
| C-O | [CH2]C=C=C + [O]c1ccccc1 | 223.6 |
| C-C | [CH]=C=C + [CH2]Oc1ccccc1 | 322.1 |
| C-H | C=C=C[CH]Oc1ccccc1 + [H] | 356.0 |
| C-H | [CH]=C=CCOc1ccccc1 + [H] | 377.6 |
| C-H | C=C=[C]COc1ccccc1 + [H] | 378.4 |
| C-O | C=C=CC[O] + [c]1ccccc1 | 425.1 |
| C-H | C=C=CCOc1[c]cccc1 + [H] | 469.6 |
| C-H | C=C=CCOc1c[c]ccc1 + [H] | 469.8 |
| C-H | C=C=CCOc1cc[c]cc1 + [H] | 475.3 |

N#Cc1ccc(C=CC=CC=O)cc1:

| bond | radicals formed | bond dissociation enthalpy (kJ/mol) |
| --- | --- | --- |
| C-H | N#Cc1ccc(C=CC=C[C]=O)cc1 + [H] | 378.4 |
| C-H | N#Cc1ccc(C=C[C]=CC=O)cc1 + [H] | 410.4 |
| C-C | [CH]=CC=Cc1ccc(C#N)cc1 + [CH]=O | 412.5 |
| C-H | N#Cc1ccc(C=[C]C=CC=O)cc1 + [H] | 417.8 |
| C-H | N#Cc1ccc([C]=CC=CC=O)cc1 + [H] | 449.6 |
| C-H | N#Cc1c[c]c(C=CC=CC=O)cc1 + [H] | 471.6 |
| C-H | N#Cc1ccc(C=CC=[C]C=O)cc1 + [H] | 474.6 |
| C-H | N#Cc1[c]cc(C=CC=CC=O)cc1 + [H] | 479.4 |
| C-C | N#Cc1cc[c]cc1 + [CH]=CC=CC=O | 496.4 |
| C-C | [CH]=Cc1ccc(C#N)cc1 + [CH]=CC=O | 497.7 |
| C-C | [C]#N + O=CC=CC=Cc1cc[c]cc1 | 558.6 |